Proton affinities of Cc1nc(O)nn1CC(=O)c1cnc[nH]1, calculated (gas phase, 298.15 K, machine-learned potential, ±3 kJ/mol)

ion formed: atom, proton affinity (kJ/mol)
Cc1nc(O)nn1CC(=O)c1c[nH+]c[nH]1: N, 955
Cc1[nH+]c(O)nn1CC(=O)c1cnc[nH]1: N, 941
Cc1nc(O)[nH+]n1CC(=O)c1cnc[nH]1: N, 921
Cc1nc([OH2+])nn1CC(=O)c1cnc[nH]1: O, 736